Computed bond dissociation enthalpy by substituent (isolated molecules, 298.15 K, ±2 kJ/mol):

{"substituent": "carboxymethyl", "molecule": "CC(=O)CCOCCC(=O)O", "product": "CC(=O)CC[O] + [CH2]CC(=O)O", "bond_dissociation_enthalpy_kj_per_mol": 364.6}
{"substituent": "4-(trifluoromethyl)phenyl", "molecule": "CC(=O)CCOCc1ccc(C(F)(F)F)cc1", "product": "CC(=O)CC[O] + [CH2]c1ccc(C(F)(F)F)cc1", "bond_dissociation_enthalpy_kj_per_mol": 311.2}
{"substituent": "trifluoromethyl", "molecule": "CC(=O)CCOCC(F)(F)F", "product": "CC(=O)CC[O] + [CH2]C(F)(F)F", "bond_dissociation_enthalpy_kj_per_mol": 361.2}
{"substituent": "H", "molecule": "COCCC(C)=O", "product": "[CH3] + CC(=O)CC[O]", "bond_dissociation_enthalpy_kj_per_mol": 352.1}
{"substituent": "fluoromethyl", "molecule": "CC(=O)CCOCCF", "product": "CC(=O)CC[O] + [CH2]CF", "bond_dissociation_enthalpy_kj_per_mol": 360.2}
{"substituent": "difluoromethyl", "molecule": "CC(=O)CCOCC(F)F", "product": "CC(=O)CC[O] + [CH2]C(F)F", "bond_dissociation_enthalpy_kj_per_mol": 360.8}